Calculated conformers (gas phase, atoms numbered as in the SMILES, hydrogens last, from a machine-learned potential, ±0.1 kcal/mol):

COC(=O)c1cccc(NCCl)c1:

| conformer | shape | ΔE (kcal/mol) |
| --- | --- | --- |
| 1 | C1-O2-C3-O4 0°; O2-C3-C5-C6 0°; C8-C9-N10-C11 11°; C9-N10-C11-Cl12 68° | 0.00 |
| 2 | C1-O2-C3-O4 0°; O2-C3-C5-C6 3°; C8-C9-N10-C11 -167°; C9-N10-C11-Cl12 67° | 0.19 |
| 3 | C1-O2-C3-O4 1°; O2-C3-C5-C6 -178°; C8-C9-N10-C11 -170°; C9-N10-C11-Cl12 67° | 0.23 |
| 4 | C1-O2-C3-O4 0°; O2-C3-C5-C6 -179°; C8-C9-N10-C11 10°; C9-N10-C11-Cl12 68° | 0.26 |

CC#C/C=C/Cc1ccccc1:

| conformer | shape | ΔE (kcal/mol) |
| --- | --- | --- |
| 1 | C4-C5-C6-C7 0°; C5-C6-C7-C8 89° | 0.00 |
| 2 | C4-C5-C6-C7 119°; C5-C6-C7-C8 126° | 0.12 |
| 3 | C4-C5-C6-C7 119°; C5-C6-C7-C8 126° | 0.12 |
| 4 | C4-C5-C6-C7 -120°; C5-C6-C7-C8 -116° | 0.15 |

Nc1ccc([C@@](N)(O)COc2ccccc2)cc1:

| conformer | shape | ΔE (kcal/mol) |
| --- | --- | --- |
| 1 | H19-N1-C2-C3 27°; C4-C5-C6-N7 -148°; C5-C6-N7-H23 -175°; C5-C6-O8-H25 166°; C5-C6-C9-O10 -177° | 0.00 |
| 2 | H19-N1-C2-C3 -156°; C4-C5-C6-N7 36°; C5-C6-N7-H23 65°; C5-C6-O8-H25 164°; C5-C6-C9-O10 -173° | 1.68 |
| 3 | H19-N1-C2-C3 -158°; C4-C5-C6-N7 41°; C5-C6-N7-H23 170°; C5-C6-O8-H25 86°; C5-C6-C9-O10 -76° | 2.06 |
| 4 | H19-N1-C2-C3 -27°; C4-C5-C6-N7 38°; C5-C6-N7-H23 68°; C5-C6-O8-H25 176°; C5-C6-C9-O10 -180° | 2.11 |